Electron affinities of radicals (computed, gas phase, 298.15 K, ±0.02 eV)

radical: anion | electron affinity (eV)
- C=CC([O])OC: C=CC([O-])OC | 2.492
- [NH]C(N)C(=O)OCC=O: [NH-]C(N)C(=O)OCC=O | 1.827
- N[C](N)C(=O)OCC=O: N[C-](N)C(=O)OCC=O | 1.128
- NC(N)C(=O)O[CH]C=O: NC(N)C(=O)O[CH-]C=O | 2.172
- [NH]CCC(N)CCN: [NH-]CCC(N)CCN | 1.113
- [NH]C(CCN)CCN: [NH-]C(CCN)CCN | 1.257
- CSCN=CC[S]: CSCN=CC[S-] | 2.442
- CSc1cccc([S])n1: CSc1cccc([S-])n1 | 2.695
- [O]N1CCNCC1: [O-]N1CCNCC1 | 0.666
- ON1CC[N]CC1: ON1CC[N-]CC1 | 0.978
- Fc1cc([S])on1: Fc1cc([S-])on1 | 3.143